Bond strengths (computed, gas phase, 298.15 K, some bonds left out, from a machine-learned potential, ±1.8 kJ/mol)

**CCCCCCCO**

bond	radicals formed	bond dissociation enthalpy (kJ/mol)
O-H	CCCCCCC[O] + hydrogen atom, [H]	439.6
C-H	[CH2]CCCCCCO + hydrogen atom, [H]	424.6
C-H	CCCCC[CH]CO + hydrogen atom, [H]	418.0
C-H	CCCC[CH]CCO + hydrogen atom, [H]	413.5
C-H	CC[CH]CCCCO + hydrogen atom, [H]	413.5
C-H	CCC[CH]CCCO + hydrogen atom, [H]	413.3
C-H	C[CH]CCCCCO + hydrogen atom, [H]	412.2
C-H	CCCCCC[CH]O + hydrogen atom, [H]	400.1
C-O	[CH2]CCCCCC + hydroxyl radical, [OH]	393.5
C-C	methyl radical, [CH3] + [CH2]CCCCCO	373.5
C-C	[CH2]CCCC + [CH2]CO	372.0
C-C	[CH2]CC + [CH2]CCCO	371.4
C-C	[CH2]CCC + [CH2]CCO	371.0
C-C	ethyl radical, [CH2]C + [CH2]CCCCO	369.6
C-C	[CH2]CCCCC + [CH2]O	360.0

**CC(=O)[N+](=O)[O-]**

bond	radicals formed	bond dissociation enthalpy (kJ/mol)
C-H	[CH2]C(=O)[N+](=O)[O-] + hydrogen atom, [H]	404.7
C-N	acetyl radical, C[C]=O + O=[N+][O-]	214.6